## Reaction energies (calculated, isolated molecules, 298.15 K, ±2 kJ/mol)

reaction: ΔH (kJ/mol) | ΔG (kJ/mol) | log10 K
- NC(=O)CC(N)CO + ClCl (chlorine) = NC(=O)C(Cl)C(N)CO + Cl (hydrogen chloride): -113.4 | -112.4 | 19.7
- CN(C)CBC=O + ClCl (chlorine) = CN(CCl)CBC=O + Cl (hydrogen chloride): -142.1 | -142.3 | 24.9